Computed forces (±0.009 eV/Å), one bond to hydrogen stretched or pressed. Atoms in the order of the SMILES, hydrogens last

molecule	bond	relaxed length (Å)	length (Å)	force on H, away from its neighbour (eV/Å)	energy above the relaxed shape (eV)
C=C(C)/C=C\OC[SiH3]	C7–H16	1.095	1.205	-2.519	0.154
CP(C)[C@H](O)/C=C\[S@](C)=O	C3–H16	1.090	1.418	-4.491	0.996